## Enthalpies of homolysis of O=C1C=CC=CC1c1cccs1 (calculated, isolated molecules, 298.15 K, ±0.02 eV)

{"bond": "C-C", "radicals_formed": "O=C1[CH]C=CC=C1 + [c]1cccs1", "enthalpy_of_homolysis_ev": 3.252}
{"bond": "C-H", "radicals_formed": "O=C1[C]=CC=CC1c1cccs1 + [H]", "enthalpy_of_homolysis_ev": 4.926}
{"bond": "C-H", "radicals_formed": "O=C1C=[C]C=CC1c1cccs1 + [H]", "enthalpy_of_homolysis_ev": 4.785}
{"bond": "C-H", "radicals_formed": "O=C1C=C[C]=CC1c1cccs1 + [H]", "enthalpy_of_homolysis_ev": 4.873}
{"bond": "C-H", "radicals_formed": "O=C1C=CC=[C]C1c1cccs1 + [H]", "enthalpy_of_homolysis_ev": 4.797}
{"bond": "C-H", "radicals_formed": "O=C1C=CC=C[C]1c1cccs1 + [H]", "enthalpy_of_homolysis_ev": 2.620}
{"bond": "C-H", "radicals_formed": "O=C1C=CC=CC1c1[c]ccs1 + [H]", "enthalpy_of_homolysis_ev": 5.001}
{"bond": "C-H", "radicals_formed": "O=C1C=CC=CC1c1c[c]cs1 + [H]", "enthalpy_of_homolysis_ev": 5.000}
{"bond": "C-H", "radicals_formed": "O=C1C=CC=CC1c1cc[c]s1 + [H]", "enthalpy_of_homolysis_ev": 5.093}